Heart of single atoms of Ca, Ca20, computed

Start (Å):
Ca -0.02 2.45 0.00
Ca 1.03 4.57 0.03
Ca 3.10 5.71 0.14
Ca 5.39 5.57 -0.05
Ca 7.26 4.10 0.05
Ca 7.80 1.79 -0.12
Ca 7.18 -0.36 -0.07
Ca 5.67 -2.32 -0.03
Ca 3.86 -3.98 0.04
Ca 1.99 -5.37 -0.01
Ca 0.53 -7.38 0.02
Ca -2.26 -5.44 -0.06
Ca -3.91 -3.88 -0.12
Ca -5.59 -2.18 -0.01
Ca -6.96 -0.54 -0.06
Ca -7.74 1.90 -0.04
Ca -7.26 4.08 -0.02
Ca -5.51 5.39 -0.04
Ca -3.10 5.68 -0.08
Ca -1.13 4.71 -0.02

Relaxed: Ca20
Energy released: 5836 kJ/mol, ±2%

Heated to 2200 K, 1.5 ps at each temperature: Ca19 and Ca

* * *

Pair of linked rings of single atoms of H, O and Si, Si14H6O3

Start (Å):
Si (2.85, 0.02, -0.04); Si (2.42, 1.38, 0.03); H (0.04, 2.75, 0.06); Si (-1.37, 2.38, 0.05); Si (-2.36, 1.25, -0.01); Si (-2.68, -0.06, -0.00); Si (-2.46, -1.37, 0.03); O (-1.51, -2.47, -0.00); Si (0.12, -2.69, -0.01); Si (1.32, -2.34, -0.05); O (2.37, -1.44, -0.05); H (5.66, 0.02, -0.03); Si (5.18, 0.01, 1.31); Si (4.08, 0.03, 2.30); O (2.81, -0.05, 2.78); Si (1.33, -0.01, 2.48); H (0.46, -0.09, 1.34); H (0.15, -0.05, -0.12); H (0.47, -0.10, -1.45); H (1.42, -0.03, -2.53); Si (2.79, 0.10, -2.73); Si (4.25, 0.06, -2.33); Si (5.19, 0.10, -1.29)

Relaxed: Si14H4O3 and H2
Energy released: 3174 kcal/mol, ±2%

Relaxed positions (Å):
Si (3.21, -0.48, -0.49); Si (0.83, 1.48, 0.16); H (-1.27, 3.48, 1.72); Si (-0.97, 2.03, 1.57); Si (-1.57, 0.04, -0.73); Si (-2.71, 0.44, 1.32); Si (-0.81, -0.58, 2.10); O (-0.30, -2.06, 1.46); Si (-0.38, -1.96, -0.20); Si (1.75, -3.32, -0.52); O (2.81, -2.09, -0.56); H (6.53, -0.29, -0.93); Si (4.64, 0.13, 1.46); Si (2.63, 1.18, 1.61); O (1.97, 1.08, 3.09); Si (0.29, 0.97, 3.40); H (0.16, -0.03, -0.05); H (1.78, -2.43, -3.33); H (1.37, -3.04, -3.43); H (1.09, 0.46, -2.74); Si (2.03, 1.15, -1.81); Si (4.14, 0.66, -2.64); Si (5.34, 0.58, -0.70)

* * *

Star of single atoms of O and Si, Si12O9

Start (Å):
Si -0.04 6.79 0.00
Si -0.62 4.82 -0.01
Si -1.25 3.05 0.03
Si -1.83 1.20 0.08
Si -2.25 -0.56 -0.01
O -2.99 -2.40 -0.04
O -3.62 -4.30 0.14
O -1.70 -3.93 -0.03
Si -0.29 -2.68 -0.05
Si 1.39 -1.67 0.05
O 3.02 -0.42 -0.06
O 4.55 0.72 0.06
O 6.20 1.91 -0.08
Si 2.94 2.12 0.09
O 0.96 1.98 0.04
O -2.99 1.99 0.05
O -4.79 1.97 0.20
Si -4.56 0.67 0.04
Si 1.87 -3.86 0.10
Si 3.29 -5.04 -0.04
Si 2.99 -2.42 -0.04

Relaxed: Si12O7 and O2 (oxygen)
Energy released: 1133 kcal/mol, ±2%